Conformers, computed (gas phase, atoms numbered as in the SMILES, hydrogens last, machine-learned potential, ±0.4 kJ/mol)

**COC(=O)[C@H]1C[C@@H]1/C=C\NC(C)=O**

| conformer | shape | energy above the lowest (kJ/mol) |
| --- | --- | --- |
| 1 | C1-O2-C3-O4 1°; O2-C3-C5-C6 175°; C6-C7-C8-C9 -123°; C8-C9-N10-C11 178°; C9-N10-C11-C12 -179° | 0.0 |
| 2 | C1-O2-C3-O4 2°; O2-C3-C5-C6 1°; C6-C7-C8-C9 -124°; C8-C9-N10-C11 178°; C9-N10-C11-C12 -180° | 0.5 |
| 3 | C1-O2-C3-O4 2°; O2-C3-C5-C6 0°; C6-C7-C8-C9 -123°; C8-C9-N10-C11 177°; C9-N10-C11-C12 -177° | 1.7 |
| 4 | C1-O2-C3-O4 0°; O2-C3-C5-C6 149°; C6-C7-C8-C9 57°; C8-C9-N10-C11 -179°; C9-N10-C11-C12 179° | 2.9 |
| 5 | C1-O2-C3-O4 0°; O2-C3-C5-C6 158°; C6-C7-C8-C9 -130°; C8-C9-N10-C11 -179°; C9-N10-C11-C12 1° | 8.5 |

**C[Si](C)(C)[C@H]1CC[C@H]2CCO[C@H]21**

| conformer | shape | energy above the lowest (kJ/mol) |
| --- | --- | --- |
| 1 | C1-Si2-C5-C6 -167° | 0.0 |
| 2 | C1-Si2-C5-C6 77° | 4.8 |

**C=C[C@H]1CCC[C@H](C(C)C)C1**

| conformer | shape | energy above the lowest (kJ/mol) |
| --- | --- | --- |
| 1 | C1-C2-C3-C4 -137°; C6-C7-C8-C9 -68°; C2 on C3 axial; C8 on C7 equatorial | 0.0 |
| 2 | C1-C2-C3-C4 118°; C6-C7-C8-C9 -67°; C2 on C3 axial; C8 on C7 equatorial | 0.4 |
| 3 | C1-C2-C3-C4 119°; C6-C7-C8-C9 66°; C2 on C3 axial; C8 on C7 equatorial | 0.5 |
| 4 | C1-C2-C3-C4 10°; C6-C7-C8-C9 179°; C2 on C3 axial; C8 on C7 equatorial | 0.5 |
| 5 | C1-C2-C3-C4 122°; C6-C7-C8-C9 -178° | 15.9 |